## Reaction enthalpies from bond strengths (calculated, gas phase, 298.15 K, bond dissociation enthalpies in kJ/mol, machine-learned potential, ±2 kJ/mol)

CC(=O)c1cccnc1C#N + S (hydrogen sulfide) -> CS (methanethiol) + N#Cc1ncccc1C=O: ΔH 41 kJ/mol
  broken: C-C in CC(=O)c1cccnc1C#N 359, S-H in S (hydrogen sulfide) 380
  formed: C-S in CS (methanethiol) 311, C-H in N#Cc1ncccc1C=O 387

CC(=O)c1cccnc1C(=O)O + CCl (chloromethane) -> CC(=O)O (acetic acid) + CC(=O)c1cccnc1Cl: ΔH -5 kJ/mol
  broken: C-C in CC(=O)c1cccnc1C(=O)O 404, C-Cl in CCl (chloromethane) 350
  formed: C-C in CC(=O)O (acetic acid) 392, C-Cl in CC(=O)c1cccnc1Cl 367